**Conformers (computed, gas phase, atoms numbered as in the SMILES, hydrogens last, from a machine-learned potential, ±0.004 eV)**

CN(c1nnc(C#Cc2nc[nH]n2)c2c1CCCO2)P(C)C

| conformer | shape | relative energy (eV) |
| --- | --- | --- |
| 1 | C1-N2-C3-N4 23°; C1-N2-P20-C21 64° | 0.000 |
| 2 | C1-N2-C3-N4 22°; C1-N2-P20-C21 64° | 0.019 |
| 3 | C1-N2-C3-N4 22°; C1-N2-P20-C21 63° | 0.020 |
| 4 | C1-N2-C3-N4 -30°; C1-N2-P20-C21 -63° | 0.079 |
| 5 | C1-N2-C3-N4 -30°; C1-N2-P20-C21 40° | 0.086 |

CC(=O)C[P@@H]CCl

| conformer | shape | relative energy (eV) |
| --- | --- | --- |
| 1 | C1-C2-C4-P5 167°; C2-C4-P5-C6 74°; C4-P5-C6-Cl7 47° | 0.000 |
| 2 | C1-C2-C4-P5 145°; C2-C4-P5-C6 -43°; C4-P5-C6-Cl7 -62° | 0.045 |
| 3 | C1-C2-C4-P5 -167°; C2-C4-P5-C6 -167°; C4-P5-C6-Cl7 52° | 0.057 |
| 4 | C1-C2-C4-P5 -87°; C2-C4-P5-C6 -35°; C4-P5-C6-Cl7 78° | 0.072 |
| 5 | C1-C2-C4-P5 -84°; C2-C4-P5-C6 -172°; C4-P5-C6-Cl7 -75° | 0.091 |